One bond to hydrogen stretched or pressed: calculated positions (Å) and forces (eV/Å, ±0.009); atoms in the order of the SMILES, hydrogens last

molecule	bond	relaxed length (Å)	length (Å)	force on H, away from its neighbour (eV/Å)	energy above the relaxed shape (eV)
C=CS(=O)(=O)CCC1CC1	C7–H17	1.08	1.00	3.69	0.15
N#CCC(=O)C1CC1	C8–H15	1.08	1.30	-4.22	0.56
N[C@H]1CC[C@@H](C2CC2)C1	C9–H23	1.09	1.42	-4.35	0.97
COC(=O)CN(C=O)Cc1ccc(N)cc1	C7–H22	1.10	1.43	-4.08	0.92
OCCC(=S)CBr	C6–H13	1.08	1.41	-4.58	1.01
C=C[C@H](C=O)C[C@H](C=C)OC	C6–H17	1.09	1.30	-3.88	0.52
COC[C@H](N)C(=O)NCc1ccc(F)cc1	C1–H19	1.09	1.00	3.79	0.15

C=CS(=O)(=O)CCC1CC1:

{"atoms": ["C", "C", "S", "O", "O", "C", "C", "C", "C", "C", "H", "H", "H", "H", "H", "H", "H", "H", "H", "H", "H", "H"],
 "positions": [[0.97, 2.08, -2.64], [0.46, 0.86, -2.7], [-1.08, 0.49, -1.94], [-1.87, -0.23, -2.9], [-1.58, 1.69, -1.33], [-0.64, -0.65, -0.65], [0.18, -0.02, 0.47], [0.45, -1.02, 1.56], [0.66, -0.53, 2.97], [-0.6, -1.27, 2.6], [0.45, 2.85, -2.08], [1.89, 2.34, -3.14], [0.91, 0.04, -3.25], [-1.6, -1.01, -0.29], [-0.12, -1.48, -1.13], [-0.38, 0.82, 0.88], [1.04, 0.34, 0.1], [1.04, -1.88, 1.27], [0.59, 0.54, 3.13], [1.39, -1.04, 3.58], [-0.73, -2.27, 2.98], [-1.51, -0.69, 2.53]],
 "forces": [[-0.02, -0.05, 0.01], [0.03, 0.02, -0.02], [0.01, -0.04, -0.01], [0.0, 0.0, 0.0], [-0.01, 0.03, 0.02], [-0.11, -0.01, 0.02], [-2.98, -1.2, 1.28], [-0.06, -0.03, 0.04], [0.02, -0.01, 0.02], [0.0, -0.02, 0.0], [0.0, 0.01, 0.01], [0.01, 0.01, -0.01], [-0.01, 0.02, 0.01], [0.0, -0.01, -0.01], [0.01, -0.01, -0.01], [-0.06, -0.04, 0.02], [3.18, 1.31, -1.34], [0.0, 0.01, 0.0], [0.0, 0.0, 0.0], [-0.02, 0.01, -0.01], [0.0, 0.01, 0.0], [0.01, -0.01, 0.0]]}

N#CCC(=O)C1CC1:

{"atoms": ["N", "C", "C", "C", "O", "C", "C", "C", "H", "H", "H", "H", "H", "H", "H"],
 "positions": [[-0.61, 0.98, 3.14], [-0.69, 1.34, 2.04], [-0.77, 1.75, 0.64], [-0.59, 0.6, -0.35], [-1.27, 0.56, -1.35], [0.45, -0.41, -0.04], [1.18, -1.0, -1.23], [0.18, -1.82, -0.51], [-1.73, 2.22, 0.44], [0.01, 2.48, 0.45], [0.99, -0.28, 0.88], [0.9, -0.61, -2.19], [2.23, -1.22, -1.08], [0.52, -2.61, 0.14], [-0.97, -2.0, -1.09]],
 "forces": [[0.0, -0.01, 0.04], [-0.01, 0.01, -0.04], [-0.02, -0.01, 0.0], [-0.02, 0.02, -0.04], [0.02, 0.03, 0.03], [-0.13, -0.05, -0.05], [-0.14, -0.05, -0.08], [-3.34, -0.44, -1.73], [0.01, 0.0, 0.0], [0.01, 0.01, 0.0], [-0.01, -0.01, 0.03], [0.01, 0.02, 0.0], [0.03, -0.03, 0.0], [-0.13, -0.07, -0.05], [3.72, 0.58, 1.9]]}

N[C@H]1CC[C@@H](C2CC2)C1:

{"atoms": ["N", "C", "C", "C", "C", "C", "C", "C", "C", "H", "H", "H", "H", "H", "H", "H", "H", "H", "H", "H", "H", "H", "H", "H"],
 "positions": [[-1.32, -0.45, -1.95], [0.04, -0.98, -1.77], [1.04, 0.14, -1.97], [0.91, 0.98, -0.7], [0.56, -0.03, 0.43], [-0.57, 0.46, 1.29], [-0.28, 1.38, 2.44], [-0.71, -0.05, 2.7], [0.24, -1.35, -0.31], [-2.0, -1.17, -1.75], [-1.46, -0.16, -2.91], [0.24, -1.83, -2.43], [0.86, 0.71, -2.88], [2.04, -0.29, -2.04], [1.81, 1.55, -0.47], [0.09, 1.69, -0.81], [1.43, -0.18, 1.07], [-1.5, 0.64, 0.75], [-0.99, 2.16, 2.66], [0.75, 1.63, 2.62], [0.05, -0.74, 3.05], [-1.7, -0.21, 3.1], [1.34, -2.25, -0.21], [-0.63, -1.86, 0.12]],
 "forces": [[-0.06, -0.04, 0.14], [0.32, -0.22, -0.13], [0.02, 0.01, -0.01], [0.02, 0.01, -0.02], [0.24, -0.1, 0.01], [-0.06, -0.06, -0.06], [0.0, 0.02, 0.02], [0.01, -0.05, 0.05], [2.7, -2.12, 0.3], [0.01, 0.01, -0.02], [0.03, 0.0, 0.01], [-0.01, 0.03, 0.03], [-0.01, 0.0, 0.01], [-0.01, 0.0, 0.0], [-0.02, -0.02, 0.0], [0.0, 0.0, 0.01], [-0.02, 0.02, 0.0], [0.0, 0.01, 0.0], [0.01, -0.01, -0.01], [0.02, 0.0, 0.0], [-0.03, 0.03, -0.02], [0.01, 0.0, -0.01], [-3.4, 2.69, -0.33], [0.25, -0.2, 0.03]]}

COC(=O)CN(C=O)Cc1ccc(N)cc1:

{"atoms": ["C", "O", "C", "O", "C", "N", "C", "O", "C", "C", "C", "C", "C", "N", "C", "C", "H", "H", "H", "H", "H", "H", "H", "H", "H", "H", "H", "H", "H", "H"],
 "positions": [[2.82, -2.69, 2.55], [2.46, -2.11, 1.29], [2.16, -0.81, 1.35], [2.17, -0.16, 2.36], [1.79, -0.3, -0.03], [1.5, 1.1, -0.03], [2.47, 1.97, -0.43], [3.57, 1.65, -0.83], [0.25, 1.56, 0.54], [-0.95, 1.01, -0.19], [-1.94, 0.3, 0.49], [-3.04, -0.21, -0.18], [-3.19, -0.01, -1.55], [-4.33, -0.45, -2.22], [-2.21, 0.71, -2.24], [-1.11, 1.21, -1.56], [1.99, -2.61, 3.25], [3.04, -3.73, 2.34], [3.69, -2.19, 2.96], [2.63, -0.49, -0.7], [0.93, -0.87, -0.39], [2.04, 3.33, -0.34], [0.26, 2.65, 0.49], [0.21, 1.28, 1.59], [-1.83, 0.13, 1.55], [-3.8, -0.76, 0.36], [-4.79, -1.24, -1.79], [-4.2, -0.61, -3.21], [-2.31, 0.88, -3.3], [-0.35, 1.75, -2.11]],
 "forces": [[-0.02, -0.02, 0.02], [0.01, -0.02, -0.03], [-0.02, 0.04, 0.08], [0.01, -0.02, -0.05], [0.1, -0.05, -0.01], [-0.05, 0.7, -0.02], [-0.28, 2.78, -0.05], [-0.82, 0.52, 0.29], [-0.09, 0.03, 0.04], [0.02, -0.03, 0.03], [0.03, 0.01, -0.01], [-0.05, -0.02, 0.02], [0.03, 0.02, -0.01], [0.01, 0.0, -0.04], [-0.02, -0.01, 0.04], [0.02, 0.01, -0.03], [0.0, 0.0, 0.0], [0.0, 0.01, 0.0], [0.01, 0.01, -0.01], [-0.01, -0.02, -0.01], [-0.01, 0.03, 0.0], [1.11, -3.92, -0.22], [0.03, -0.05, -0.01], [0.01, -0.01, -0.02], [0.0, 0.0, 0.0], [0.01, 0.01, -0.01], [-0.01, -0.01, 0.01], [0.0, 0.01, 0.03], [-0.01, 0.0, -0.03], [-0.01, 0.0, 0.01]]}

OCCC(=S)CBr:

{"atoms": ["O", "C", "C", "C", "S", "C", "Br", "H", "H", "H", "H", "H", "H", "H"],
 "positions": [[0.36, 0.92, -1.55], [-0.52, 1.39, -0.53], [-0.91, 0.19, 0.33], [0.31, -0.41, 0.97], [0.97, 0.21, 2.32], [0.94, -1.57, 0.27], [-0.25, -3.12, 0.41], [0.65, 1.66, -2.07], [-1.42, 1.82, -0.97], [-0.03, 2.14, 0.09], [-1.6, 0.53, 1.09], [-1.41, -0.55, -0.3], [1.07, -1.31, -1.11], [1.88, -1.86, 0.73]],
 "forces": [[-0.04, 0.07, -0.01], [0.03, -0.02, -0.04], [-0.06, -0.04, 0.01], [0.0, -0.01, -0.4], [0.05, -0.04, 0.01], [0.22, 0.63, -3.83], [0.06, 0.09, -0.04], [0.01, 0.04, -0.02], [-0.01, 0.0, 0.0], [0.01, 0.01, 0.01], [0.0, 0.01, 0.01], [0.01, 0.0, 0.01], [-0.37, -0.73, 4.51], [0.07, 0.01, -0.22]]}

C=C[C@H](C=O)C[C@H](C=C)OC:

{"atoms": ["C", "C", "C", "C", "O", "C", "C", "C", "C", "O", "C", "H", "H", "H", "H", "H", "H", "H", "H", "H", "H", "H", "H", "H", "H"],
 "positions": [[-1.38, -2.85, -2.25], [-1.53, -1.6, -1.84], [-0.95, -1.04, -0.57], [-2.1, -0.84, 0.39], [-2.53, 0.23, 0.75], [-0.16, 0.24, -0.82], [0.55, 0.77, 0.42], [1.37, 1.98, 0.08], [1.13, 3.19, 0.56], [1.37, -0.29, 0.91], [1.91, -0.01, 2.18], [-1.83, -3.19, -3.17], [-0.79, -3.56, -1.69], [-2.12, -0.9, -2.43], [-0.3, -1.8, -0.12], [-2.58, -1.78, 0.74], [0.73, 0.0, -1.74], [-0.83, 1.02, -1.19], [-0.19, 1.04, 1.19], [2.18, 1.81, -0.62], [0.32, 3.37, 1.26], [1.72, 4.05, 0.26], [1.12, 0.19, 2.91], [2.58, 0.85, 2.15], [2.47, -0.89, 2.48]],
 "forces": [[-0.02, 0.04, 0.02], [-0.02, -0.05, -0.02], [0.17, -0.02, -0.15], [-0.01, 0.07, 0.02], [0.0, -0.02, -0.01], [2.23, -0.62, -2.26], [0.24, -0.11, -0.23], [-0.02, 0.06, 0.04], [-0.03, -0.06, 0.01], [-0.02, 0.03, 0.05], [0.03, 0.0, -0.02], [0.01, 0.0, 0.0], [0.01, -0.01, 0.01], [0.0, 0.01, 0.0], [0.0, 0.0, 0.0], [0.01, 0.0, -0.01], [-2.66, 0.71, 2.74], [0.13, -0.03, -0.15], [-0.05, 0.0, -0.02], [0.0, -0.02, -0.01], [0.0, 0.01, 0.0], [0.02, 0.02, -0.01], [-0.01, 0.0, 0.01], [-0.01, 0.0, 0.0], [-0.01, 0.0, 0.0]]}

COC[C@H](N)C(=O)NCc1ccc(F)cc1:

{"atoms": ["C", "O", "C", "C", "N", "C", "O", "N", "C", "C", "C", "C", "C", "F", "C", "C", "H", "H", "H", "H", "H", "H", "H", "H", "H", "H", "H", "H", "H", "H", "H"],
 "positions": [[-1.04, -2.35, -4.35], [-0.14, -1.4, -3.83], [-0.65, -0.8, -2.65], [0.37, 0.22, -2.2], [1.7, -0.32, -1.93], [-0.17, 0.98, -0.99], [-1.37, 1.21, -0.86], [0.77, 1.39, -0.12], [0.44, 2.13, 1.08], [0.22, 1.25, 2.28], [1.14, 1.2, 3.32], [0.94, 0.37, 4.42], [-0.2, -0.41, 4.45], [-0.41, -1.22, 5.51], [-1.14, -0.4, 3.43], [-0.93, 0.44, 2.35], [-1.99, -1.89, -4.62], [-1.23, -3.15, -3.63], [-0.62, -2.74, -5.17], [-0.79, -1.56, -1.87], [-1.61, -0.33, -2.84], [0.47, 0.96, -3.0], [2.09, -0.64, -2.81], [1.61, -1.14, -1.35], [1.71, 1.09, -0.31], [-0.46, 2.71, 0.87], [1.26, 2.83, 1.29], [2.02, 1.82, 3.29], [1.64, 0.33, 5.24], [-2.02, -1.02, 3.51], [-1.64, 0.48, 1.54]],
 "forces": [[-1.57, 1.34, 2.91], [0.01, 0.07, 0.09], [0.0, 0.01, -0.02], [0.03, 0.03, 0.0], [0.01, 0.01, -0.03], [0.0, -0.01, 0.01], [0.0, 0.0, 0.0], [0.0, 0.0, -0.02], [0.0, -0.01, 0.01], [-0.01, 0.01, 0.0], [-0.02, -0.02, 0.01], [0.02, 0.02, -0.01], [0.0, -0.01, 0.01], [0.0, 0.01, -0.01], [-0.02, -0.02, 0.02], [0.01, 0.01, -0.01], [-0.04, 0.02, 0.06], [-0.04, 0.03, 0.06], [1.61, -1.47, -3.1], [0.0, 0.0, 0.0], [0.0, 0.0, 0.0], [0.0, -0.01, 0.01], [-0.01, 0.0, 0.02], [-0.01, -0.02, 0.01], [0.01, 0.0, 0.0], [0.0, -0.01, 0.0], [0.01, 0.01, 0.0], [0.01, 0.01, 0.0], [0.0, 0.0, 0.0], [0.01, 0.01, 0.0], [0.0, 0.0, 0.0]]}